# Geometry of O=CCOC(=O)OCF, C4H5FO4 (calculated, gas phase, Å, at the energy minimum)

Rotational constants (GHz): 4.373, 0.857, 0.829

14
O=CCOC(=O)OCF
C 1.7490 -0.8305 0.1150
O -1.4674 0.1460 0.9021
C 1.6425 -1.3226 -1.3083
H 2.6108 -1.4288 -1.8274
O 0.6015 -1.5859 -1.8473
C -0.2601 0.2672 0.3263
H -2.2320 1.5333 -0.4057
H -3.3461 0.8063 0.8292
O 0.4838 -0.7571 0.7452
H 2.3397 -1.5361 0.6966
F -2.1048 2.2376 1.4547
H 2.2486 0.1393 0.1168
O 0.0898 1.1402 -0.4141
C -2.3554 1.1912 0.6169